# Proton affinities, calculated (gas phase, 298.15 K, ±0.4 kcal/mol)

## NC(=O)CSCS

ion formed: atom | proton affinity (kcal/mol)
NC(=[OH+])CSCS: O | 210.8
NC(=O)C[SH+]CS: S | 200.5

## CC(O)CCC1CC1

CC([OH2+])CCC1CC1: O | 200.8